Torsional energies of C[C@@](N)(C#N)C(F)F (calculated, gas phase, the rest relaxed at each angle, atoms numbered as in the SMILES, hydrogens last, machine-learned potential, ±0.1 kcal/mol)

C1-C2-C6-F7 angle (degrees),energy (kcal/mol)
0,7.3
15,6.2
30,3.9
45,1.7
60,0.7
75,1.3
90,3.0
105,4.9
120,5.6
135,4.5
150,2.4
165,0.5
180,0.0
195,1.0
210,3.2
225,5.4
240,6.5
255,5.7
270,3.7
285,1.9
300,1.3
315,2.2
330,4.2
345,6.4